Calculated conformers of CC(C)(C)COC(=O)c1cccc(S(C)(=O)=O)c1 (isolated molecules, atoms numbered as in the SMILES, hydrogens last, machine-learned potential, ±0.004 eV)

conformer: shape, ΔE (eV)
1: C1-C2-C5-O6 -61°; C2-C5-O6-C7 179°; C5-O6-C7-O8 1°; O6-C7-C9-C10 -180°; C12-C13-S14-C15 91°, 0.000
2: C1-C2-C5-O6 61°; C2-C5-O6-C7 -175°; C5-O6-C7-O8 -1°; O6-C7-C9-C10 -178°; C12-C13-S14-C15 -91°, 0.001
3: C1-C2-C5-O6 -179°; C2-C5-O6-C7 -105°; C5-O6-C7-O8 -1°; O6-C7-C9-C10 179°; C12-C13-S14-C15 91°, 0.020
4: C1-C2-C5-O6 61°; C2-C5-O6-C7 178°; C5-O6-C7-O8 0°; O6-C7-C9-C10 -5°; C12-C13-S14-C15 -101°, 0.026
5: C1-C2-C5-O6 -178°; C2-C5-O6-C7 -104°; C5-O6-C7-O8 -1°; O6-C7-C9-C10 -1°; C12-C13-S14-C15 -95°, 0.037